**Calculated bond lengths and angles of NCOCBr (gas phase, atoms numbered as in the SMILES, hydrogens last)**

bond: length (Å)
N1-C2: 1.415
C2-O3: 1.443
O3-C4: 1.363
C4-Br5: 1.989
N1-H6: 1.009
N1-H7: 1.009
C2-H8: 1.092
C2-H9: 1.089
C4-H10: 1.082
C4-H11: 1.089

angle: value (degrees)
N1-C2-O3: 111.3
C2-O3-C4: 113.6
O3-C4-Br5: 113.1